Calculated reaction thermochemistry (isolated molecules, 298.15 K, from a machine-learned potential, ±0.7 kcal/mol)

reaction,heat of reaction (kcal/mol),Gibbs energy of reaction (kcal/mol)
Clc1nc2cnncc2o1 + Cl → c1nc2cnncc2o1 + ClCl,25.5,25.0
Clc1nncc2ncoc12 + Cl → c1nc2cnncc2o1 + ClCl,27.8,27.3
O=[N+]([O-])c1nncc2ocnc12 + O → c1nc2cnncc2o1 + O[N+](=O)[O-],21.1,20.0
O=[N+]([O-])c1nncc2ncoc12 + O → c1nc2cnncc2o1 + O[N+](=O)[O-],21.6,20.3